Computed vibrations (isolated molecules, harmonic):

**FC(F)(F)c1ccnc(S)n1, C5H3F3N2S**

Frequencies (harmonic, cm-1): 26, 120, 144, 159, 283, 318, 334, 340, 400, 442, 466, 530, 593, 674, 692, 748, 802, 850, 861, 941, 1001, 1007, 1110, 1152, 1204, 1218, 1230, 1252, 1367, 1387, 1474, 1614, 1621, 2718, 3188, 3246
Zero-point energy: 212.4 kJ/mol
Entropy at 298.15 K (vibrations below 60 cm^-1 counted as 60): 401.8 J/(mol K)
Rotational constants (GHz): 1.863, 0.609, 0.498

**Fc1nccc(C(F)(F)F)n1, C5H2F4N2**

Frequencies (harmonic, cm-1): 30, 125, 173, 201, 328, 330, 370, 469, 507, 541, 585, 612, 679, 732, 775, 808, 873, 951, 1010, 1012, 1116, 1165, 1219, 1222, 1246, 1340, 1371, 1456, 1500, 1624, 1640, 3197, 3249
Zero-point energy: 194.1 kJ/mol
Entropy at 298.15 K (vibrations below 60 cm^-1 counted as 60): 383.2 J/(mol K)
Rotational constants (GHz): 2.208, 0.773, 0.636

**Fc1nccc(Cc2ccccc2)n1, C11H9FN2**

Frequencies (harmonic, cm-1): 17, 36, 56, 172, 203, 237, 257, 362, 410, 455, 468, 513, 549, 579, 596, 629, 699, 715, 750, 796, 811, 824, 859, 872, 921, 944, 989, 1007, 1007, 1009, 1018, 1020, 1051, 1101, 1122, 1160, 1175, 1201, 1225, 1240, 1284, 1323, 1337, 1354, 1369, 1441, 1484, 1489, 1491, 1532, 1610, 1634, 1637, 1654, 3065, 3122, 3169, 3183, 3189, 3191, 3199, 3209, 3219
Zero-point energy: 468.0 kJ/mol
Entropy at 298.15 K (vibrations below 60 cm^-1 counted as 60): 435.1 J/(mol K)
Rotational constants (GHz): 1.457, 0.404, 0.358